Calculated acidities (isolated molecules, 298.15 K, from a machine-learned potential, ±0.6 kcal/mol)

COCC(=O)c1cccc(-c2ccccc2)c1

ion formed: atom, deprotonation enthalpy (kcal/mol)
CO[CH-]C(=O)c1cccc(-c2ccccc2)c1: C, 356.2

COCC(=O)c1cccc(C#N)c1

CO[CH-]C(=O)c1cccc(C#N)c1: C, 348.2

COCC(=O)c1cccc(C(=O)O)c1

COCC(=O)c1cccc(C(=O)[O-])c1: O, 332.8
CO[CH-]C(=O)c1cccc(C(=O)O)c1: C, 352.6

COCC(=O)c1cccc(C(=O)OC)c1

CO[CH-]C(=O)c1cccc(C(=O)OC)c1: C, 353.7

COCC(=O)c1cccc(C(C)=O)c1

CO[CH-]C(=O)c1cccc(C(C)=O)c1: C, 352.0
[CH2-]C(=O)c1cccc(C(=O)COC)c1: C, 355.3

COCC(=O)c1cccc(C(F)(F)F)c1

CO[CH-]C(=O)c1cccc(C(F)(F)F)c1: C, 351.1

COCC(=O)c1cccc(C2CC2)c1

CO[CH-]C(=O)c1cccc(C2CC2)c1: C, 357.7

COCC(=O)c1cccc(C=O)c1

CO[CH-]C(=O)c1cccc(C=O)c1: C, 350.7